**Calculated conformers (isolated molecules, atoms numbered as in the SMILES, hydrogens last, ±0.1 kcal/mol)**

O=[N+]([O-])c1cnc(S(=O)(=O)NC(F)(F)F)c(F)n1:

| conformer | shape | relative energy (kcal/mol) |
| --- | --- | --- |
| 1 | O1-N2-C4-C5 2°; N6-C7-S8-O9 139°; C7-S8-N11-C12 78°; S8-N11-C12-F13 76° | 0.00 |
| 2 | O1-N2-C4-C5 173°; N6-C7-S8-O9 -127°; C7-S8-N11-C12 -91°; S8-N11-C12-F13 169° | 1.06 |

COC(=O)[C@@H]1CC[C@@H](OC)C1=O:

| conformer | shape | relative energy (kcal/mol) |
| --- | --- | --- |
| 1 | C1-O2-C3-O4 3°; O2-C3-C5-C6 -155°; C7-C8-O9-C10 -172° | 0.00 |
| 2 | C1-O2-C3-O4 2°; O2-C3-C5-C6 -145°; C7-C8-O9-C10 -164° | 0.24 |
| 3 | C1-O2-C3-O4 -1°; O2-C3-C5-C6 60°; C7-C8-O9-C10 -174° | 0.89 |
| 4 | C1-O2-C3-O4 -1°; O2-C3-C5-C6 66°; C7-C8-O9-C10 -163° | 1.16 |
| 5 | C1-O2-C3-O4 3°; O2-C3-C5-C6 -147°; C7-C8-O9-C10 -74° | 1.77 |

NCc1csc(C(N)=O)n1:

| conformer | shape | relative energy (kcal/mol) |
| --- | --- | --- |
| 1 | H11-N1-C2-C3 59°; N1-C2-C3-C4 -118°; S5-C6-C7-N8 -179°; C6-C7-N8-H16 0° | 0.00 |
| 2 | H11-N1-C2-C3 174°; N1-C2-C3-C4 117°; S5-C6-C7-N8 180°; C6-C7-N8-H16 -1° | 0.90 |
| 3 | H11-N1-C2-C3 -65°; N1-C2-C3-C4 109°; S5-C6-C7-N8 -180°; C6-C7-N8-H16 3° | 1.86 |
| 4 | H11-N1-C2-C3 -75°; N1-C2-C3-C4 -15°; S5-C6-C7-N8 25°; C6-C7-N8-H16 174° | 7.21 |

C=C/C=C/CO:

| conformer | shape | relative energy (kcal/mol) |
| --- | --- | --- |
| 1 | C1-C2-C3-C4 180°; C3-C4-C5-O6 -120°; C4-C5-O6-H14 55° | 0.00 |
| 2 | C1-C2-C3-C4 179°; C3-C4-C5-O6 -7°; C4-C5-O6-H14 -62° | 0.45 |
| 3 | C1-C2-C3-C4 -180°; C3-C4-C5-O6 0°; C4-C5-O6-H14 179° | 0.89 |
| 4 | C1-C2-C3-C4 -180°; C3-C4-C5-O6 126°; C4-C5-O6-H14 171° | 1.23 |
| 5 | C1-C2-C3-C4 180°; C3-C4-C5-O6 114°; C4-C5-O6-H14 62° | 1.46 |

CO[C@@H]1SC[C@H](S(=O)(=O)Nc2nnns2)S1:

| conformer | shape | relative energy (kcal/mol) |
| --- | --- | --- |
| 1 | C1-O2-C3-S4 -71°; C5-C6-S7-O8 -179°; C6-S7-N10-C11 95°; S7-N10-C11-N12 -162° | 0.00 |
| 2 | C1-O2-C3-S4 57°; C5-C6-S7-O8 75°; C6-S7-N10-C11 -72°; S7-N10-C11-N12 155° | 2.28 |
| 3 | C1-O2-C3-S4 -74°; C5-C6-S7-O8 78°; C6-S7-N10-C11 -75°; S7-N10-C11-N12 158° | 3.40 |
| 4 | C1-O2-C3-S4 -60°; C5-C6-S7-O8 -30°; C6-S7-N10-C11 -62°; S7-N10-C11-N12 2°; hydrogen bond N10-H···O2 2.17 Å | 5.84 |
| 5 | C1-O2-C3-S4 -73°; C5-C6-S7-O8 -61°; C6-S7-N10-C11 -62°; S7-N10-C11-N12 9° | 6.20 |

C=C[C@@H](N/C=C/C(C)C)c1ccncc1:

| conformer | shape | relative energy (kcal/mol) |
| --- | --- | --- |
| 1 | C1-C2-C3-N4 117°; C2-C3-N4-C5 -162°; C3-N4-C5-C6 -16°; C5-C6-C7-C8 114°; C2-C3-C10-C11 81° | 0.00 |
| 2 | C1-C2-C3-N4 119°; C2-C3-N4-C5 -162°; C3-N4-C5-C6 -15°; C5-C6-C7-C8 -1°; C2-C3-C10-C11 76° | 0.50 |
| 3 | C1-C2-C3-N4 120°; C2-C3-N4-C5 -173°; C3-N4-C5-C6 141°; C5-C6-C7-C8 -114°; C2-C3-C10-C11 92° | 1.47 |
| 4 | C1-C2-C3-N4 121°; C2-C3-N4-C5 -174°; C3-N4-C5-C6 145°; C5-C6-C7-C8 5°; C2-C3-C10-C11 90° | 1.78 |
| 5 | C1-C2-C3-N4 135°; C2-C3-N4-C5 -80°; C3-N4-C5-C6 15°; C5-C6-C7-C8 127°; C2-C3-C10-C11 107° | 2.23 |